# Computed effects of one substituent (gas phase, 298.15 K, ±0.5 kcal/mol)

## Bond dissociation enthalpy

| substituent | molecule | product | bond dissociation enthalpy (kcal/mol) |
| --- | --- | --- | --- |
| amino | CCN(C)C(=O)CN | CCN(C)C(=O)[CH]N + [H] | 81.2 |
| vinyl | C=CCC(=O)N(C)CC | C=C[CH]C(=O)N(C)CC + [H] | 82.3 |
| 2-thienyl | CCN(C)C(=O)Cc1cccs1 | CCN(C)C(=O)[CH]c1cccs1 + [H] | 82.8 |
| dimethylamino | CCN(C)C(=O)CN(C)C | CCN(C)C(=O)[CH]N(C)C + [H] | 84.4 |
| mercapto | CCN(C)C(=O)CS | CCN(C)C(=O)[CH]S + [H] | 84.6 |
| acetamido | CCN(C)C(=O)CNC(C)=O | CCN(C)C(=O)[CH]NC(C)=O + [H] | 84.9 |
| hydroxy | CCN(C)C(=O)CO | CCN(C)C(=O)[CH]O + [H] | 85.2 |
| phenyl | CCN(C)C(=O)Cc1ccccc1 | CCN(C)C(=O)[CH]c1ccccc1 + [H] | 87.1 |
| methylthio | CCN(C)C(=O)CSC | CCN(C)C(=O)[CH]SC + [H] | 87.9 |
| ethynyl | C#CCC(=O)N(C)CC | C#C[CH]C(=O)N(C)CC + [H] | 88.0 |
| methoxy | CCN(C)C(=O)COC | CCN(C)C(=O)[CH]OC + [H] | 90.1 |
| cyclopropyl | CCN(C)C(=O)CC1CC1 | CCN(C)C(=O)[CH]C1CC1 + [H] | 90.8 |
| formyl | CCN(C)C(=O)CC=O | CCN(C)C(=O)[CH]C=O + [H] | 91.2 |
| cyano | CCN(C)C(=O)CC#N | CCN(C)C(=O)[CH]C#N + [H] | 92.0 |
| carboxy | CCN(C)C(=O)CC(=O)O | CCN(C)C(=O)[CH]C(=O)O + [H] | 92.9 |
| carbamoyl | CCN(C)C(=O)CC(N)=O | CCN(C)C(=O)[CH]C(N)=O + [H] | 93.2 |
| 2-hydroxyethyl | CCN(C)C(=O)CCCO | CCN(C)C(=O)[CH]CCO + [H] | 93.7 |
| acetyl | CCN(C)C(=O)CC(C)=O | CCN(C)C(=O)[CH]C(C)=O + [H] | 93.7 |
| chloro | CCN(C)C(=O)CCl | CCN(C)C(=O)[CH]Cl + [H] | 93.8 |
| acetoxy | CCN(C)C(=O)COC(C)=O | CCN(C)C(=O)[CH]OC(C)=O + [H] | 94.1 |
| methyl | CCC(=O)N(C)CC | C[CH]C(=O)N(C)CC + [H] | 94.2 |
| ethyl | CCCC(=O)N(C)CC | CC[CH]C(=O)N(C)CC + [H] | 94.5 |
| isopropyl | CCN(C)C(=O)CC(C)C | CCN(C)C(=O)[CH]C(C)C + [H] | 94.8 |
| methoxycarbonyl | CCN(C)C(=O)CC(=O)OC | CCN(C)C(=O)[CH]C(=O)OC + [H] | 94.8 |
| tert-butyl | CCN(C)C(=O)CC(C)(C)C | CCN(C)C(=O)[CH]C(C)(C)C + [H] | 94.8 |
| fluoro | CCN(C)C(=O)CF | CCN(C)C(=O)[CH]F + [H] | 94.9 |
| benzyl | CCN(C)C(=O)CCc1ccccc1 | CCN(C)C(=O)[CH]Cc1ccccc1 + [H] | 95.1 |
| bromo | CCN(C)C(=O)CBr | CCN(C)C(=O)[CH]Br + [H] | 95.5 |
| hydroxymethyl | CCN(C)C(=O)CCO | CCN(C)C(=O)[CH]CO + [H] | 96.6 |
| nitro | CCN(C)C(=O)C[N+](=O)[O-] | CCN(C)C(=O)[CH][N+](=O)[O-] + [H] | 96.9 |
| aminomethyl | CCN(C)C(=O)CCN | CCN(C)C(=O)[CH]CN + [H] | 97.0 |
| H | CCN(C)C(C)=O | [CH2]C(=O)N(C)CC + [H] | 98.9 |
| trifluoromethyl | CCN(C)C(=O)CC(F)(F)F | CCN(C)C(=O)[CH]C(F)(F)F + [H] | 100.6 |
| methylsulfonyl | CCN(C)C(=O)CS(C)(=O)=O | CCN(C)C(=O)[CH]S(C)(=O)=O + [H] | 101.2 |

## Proton affinity

| substituent | molecule | product | proton affinity (kcal/mol) |
| --- | --- | --- | --- |
| nitro | O=C(O)c1cccc(C(=O)OC[N+](=O)[O-])c1 | O=C(O)c1cccc(C(=[OH+])OC[N+](=O)[O-])c1 | 189.7 |
| cyano | N#CCOC(=O)c1cccc(C(=O)O)c1 | N#CCOC(=[OH+])c1cccc(C(=O)O)c1 | 191.0 |
| trifluoromethyl | O=C(O)c1cccc(C(=O)OCC(F)(F)F)c1 | O=C(O)c1cccc(C(=[OH+])OCC(F)(F)F)c1 | 192.9 |
| fluoro | O=C(O)c1cccc(C(=O)OCF)c1 | O=C(O)c1cccc(C(=[OH+])OCF)c1 | 194.2 |
| bromo | O=C(O)c1cccc(C(=O)OCBr)c1 | O=C(O)c1cccc(C(=[OH+])OCBr)c1 | 195.1 |
| chloro | O=C(O)c1cccc(C(=O)OCCl)c1 | O=C(O)c1cccc(C(=[OH+])OCCl)c1 | 196.3 |
| mercapto | O=C(O)c1cccc(C(=O)OCS)c1 | O=C(O)c1cccc(C(=[OH+])OCS)c1 | 198.5 |
| hydroxy | O=C(O)c1cccc(C(=O)OCO)c1 | O=C(O)c1cccc(C(=[OH+])OCO)c1 | 200.0 |
| ethynyl | C#CCOC(=O)c1cccc(C(=O)O)c1 | C#CCOC(=[OH+])c1cccc(C(=O)O)c1 | 200.1 |
| H | COC(=O)c1cccc(C(=O)O)c1 | COC(=[OH+])c1cccc(C(=O)O)c1 | 200.3 |
| formyl | O=CCOC(=O)c1cccc(C(=O)O)c1 | O=CCOC(=[OH+])c1cccc(C(=O)O)c1 | 201.1 |
| methylsulfonyl | CS(=O)(=O)COC(=O)c1cccc(C(=O)O)c1 | CS(=O)(=O)COC(=[OH+])c1cccc(C(=O)O)c1 | 201.6 |
| methyl | CCOC(=O)c1cccc(C(=O)O)c1 | CCOC(=[OH+])c1cccc(C(=O)O)c1 | 202.7 |
| vinyl | C=CCOC(=O)c1cccc(C(=O)O)c1 | C=CCOC(=[OH+])c1cccc(C(=O)O)c1 | 202.7 |
| ethyl | CCCOC(=O)c1cccc(C(=O)O)c1 | CCCOC(=[OH+])c1cccc(C(=O)O)c1 | 202.8 |
| carboxy | O=C(O)COC(=O)c1cccc(C(=O)O)c1 | O=C(O)COC(=[OH+])c1cccc(C(=O)O)c1 | 202.9 |
| hydroxymethyl | O=C(O)c1cccc(C(=O)OCCO)c1 | O=C(O)c1cccc(C(=[OH+])OCCO)c1 | 203.6 |
| tert-butyl | CC(C)(C)COC(=O)c1cccc(C(=O)O)c1 | CC(C)(C)COC(=[OH+])c1cccc(C(=O)O)c1 | 203.7 |
| methylthio | CSCOC(=O)c1cccc(C(=O)O)c1 | CSCOC(=[OH+])c1cccc(C(=O)O)c1 | 203.7 |
| isopropyl | CC(C)COC(=O)c1cccc(C(=O)O)c1 | CC(C)COC(=[OH+])c1cccc(C(=O)O)c1 | 203.9 |
| cyclopropyl | O=C(O)c1cccc(C(=O)OCC2CC2)c1 | O=C(O)c1cccc(C(=[OH+])OCC2CC2)c1 | 204.2 |
| methoxy | COCOC(=O)c1cccc(C(=O)O)c1 | COCOC(=[OH+])c1cccc(C(=O)O)c1 | 206.0 |
| acetyl | CC(=O)COC(=O)c1cccc(C(=O)O)c1 | CC(=O)COC(=[OH+])c1cccc(C(=O)O)c1 | 206.5 |
| methoxycarbonyl | COC(=O)COC(=O)c1cccc(C(=O)O)c1 | COC(=O)COC(=[OH+])c1cccc(C(=O)O)c1 | 207.3 |
| acetoxy | CC(=O)OCOC(=O)c1cccc(C(=O)O)c1 | CC(=O)OCOC(=[OH+])c1cccc(C(=O)O)c1 | 207.7 |
| amino | NCOC(=O)c1cccc(C(=O)O)c1 | NCOC(=[OH+])c1cccc(C(=O)O)c1 | 208.4 |

| substituent | molecule | product | proton affinity (kcal/mol) |
| --- | --- | --- | --- |
| trifluoromethoxy | N#CCNC(=S)NOC(F)(F)F | N#CCNC(=[SH+])NOC(F)(F)F | 199.0 |
| chloro | N#CCNC(=S)NCl | N#CCNC(=[SH+])NCl | 202.7 |
| hydroxy | N#CCNC(=S)NO | N#CCNC(=[SH+])NO | 205.5 |
| 4-cyanophenyl | N#CCNC(=S)Nc1ccc(C#N)cc1 | N#CCNC(=[SH+])Nc1ccc(C#N)cc1 | 208.5 |
| H | N#CCNC(N)=S | N#CCNC(N)=[SH+] | 209.3 |
| isopropyl | CC(C)NC(=S)NCC#N | CC(C)NC(=[SH+])NCC#N | 215.4 |